# Conformers of COC(=O)[C@@H]1C(=O)NC(=O)[C@H]1c1ccco1, calculated (isolated molecules, atoms numbered as in the SMILES, hydrogens last, machine-learned potential, ±0.1 kcal/mol)

| conformer | shape | ΔE (kcal/mol) |
| --- | --- | --- |
| 1 | C1-O2-C3-O4 -3°; O2-C3-C5-C6 -92°; C9-C11-C12-C13 -116° | 0.00 |
| 2 | C1-O2-C3-O4 2°; O2-C3-C5-C6 64°; C9-C11-C12-C13 -113° | 1.36 |
| 3 | C1-O2-C3-O4 2°; O2-C3-C5-C6 60°; C9-C11-C12-C13 -116° | 1.48 |
| 4 | C1-O2-C3-O4 1°; O2-C3-C5-C6 61°; C9-C11-C12-C13 -10° | 1.88 |